Conformers, calculated (isolated molecules, atoms numbered as in the SMILES, hydrogens last, machine-learned potential, ±0.4 kJ/mol)

O=[N+]([O-])c1cccc2cc([C@H](O)[C@@]34CCS[C@@H]3SCC4)ccc12

conformer	shape	ΔE (kJ/mol)
1	O1-N2-C4-C5 -143°; C9-C10-C11-O12 -146°; C10-C11-O12-H29 59°; C10-C11-C13-C14 -171°	0.00
2	O1-N2-C4-C5 -36°; C9-C10-C11-O12 -146°; C10-C11-O12-H29 59°; C10-C11-C13-C14 -172°	0.11
3	O1-N2-C4-C5 -34°; C9-C10-C11-O12 30°; C10-C11-O12-H29 58°; C10-C11-C13-C14 -169°	0.56
4	O1-N2-C4-C5 -35°; C9-C10-C11-O12 -139°; C10-C11-O12-H29 63°; C10-C11-C13-C14 68°	1.47
5	O1-N2-C4-C5 -143°; C9-C10-C11-O12 34°; C10-C11-O12-H29 64°; C10-C11-C13-C14 67°	1.88

CP(C)CC(=O)CN

conformer	shape	ΔE (kJ/mol)
1	C1-P2-C4-C5 76°; P2-C4-C5-O6 -89°; C4-C5-C7-N8 -173°; C5-C7-N8-H19 65°	0.00
2	C1-P2-C4-C5 77°; P2-C4-C5-O6 -88°; C4-C5-C7-N8 -170°; C5-C7-N8-H19 -45°	0.02
3	C1-P2-C4-C5 -43°; P2-C4-C5-O6 -80°; C4-C5-C7-N8 -159°; C5-C7-N8-H19 -33°	0.79
4	C1-P2-C4-C5 73°; P2-C4-C5-O6 -92°; C4-C5-C7-N8 -164°; C5-C7-N8-H19 -27°	3.44
5	C1-P2-C4-C5 -168°; P2-C4-C5-O6 -70°; C4-C5-C7-N8 -176°; C5-C7-N8-H19 -54°	7.93

C[C@H]1C[C@H]2CCOC[C@H]2C[C@](COc2nn[nH]n2)(S(C)(=O)=O)C1

conformer	shape	ΔE (kJ/mol)
1	C10-C11-C12-O13 -53°; C11-C12-O13-C14 179°; C12-O13-C14-N15 -5°; C10-C11-S19-C20 47°; C3 on C4 axial; C10 on C9 equatorial	0.00
2	C10-C11-C12-O13 -51°; C11-C12-O13-C14 177°; C12-O13-C14-N15 -4°; C10-C11-S19-C20 48°; C3 on C4 equatorial; C10 on C9 axial	11.67
3	C10-C11-C12-O13 168°; C11-C12-O13-C14 -179°; C12-O13-C14-N15 2°; C10-C11-S19-C20 159°	16.44
4	C10-C11-C12-O13 68°; C11-C12-O13-C14 178°; C12-O13-C14-N15 -3°; C10-C11-S19-C20 -173°; C3 on C4 equatorial; C10 on C9 axial	16.60
5	C10-C11-C12-O13 169°; C11-C12-O13-C14 -178°; C12-O13-C14-N15 -178°; C10-C11-S19-C20 171°	19.07

C[C@H]1C[C@H]2CCOC[C@@H]2C[C@](COc2nn[nH]n2)(S(C)(=O)=O)C1

conformer	shape	ΔE (kJ/mol)
1	C10-C11-C12-O13 -56°; C11-C12-O13-C14 179°; C12-O13-C14-N15 -3°; C10-C11-S19-C20 46°; C3 on C4 equatorial; C10 on C9 equatorial	0.00
2	C10-C11-C12-O13 174°; C11-C12-O13-C14 -177°; C12-O13-C14-N15 -177°; C10-C11-S19-C20 -180°; C3 on C4 equatorial; C10 on C9 equatorial	4.42
3	C10-C11-C12-O13 172°; C11-C12-O13-C14 -174°; C12-O13-C14-N15 2°; C10-C11-S19-C20 178°; C3 on C4 equatorial; C10 on C9 equatorial	5.17
4	C10-C11-C12-O13 170°; C11-C12-O13-C14 -106°; C12-O13-C14-N15 178°; C10-C11-S19-C20 173°; C3 on C4 equatorial; C10 on C9 equatorial	6.73
5	C10-C11-C12-O13 -71°; C11-C12-O13-C14 100°; C12-O13-C14-N15 4°; C10-C11-S19-C20 160°; C3 on C4 equatorial; C10 on C9 equatorial	13.84

C[C@H]1C[C@H]2CCOC[C@@H]2C[C@@](COc2nn[nH]n2)(S(C)(=O)=O)C1

conformer	shape	ΔE (kJ/mol)
1	C10-C11-C12-O13 48°; C11-C12-O13-C14 -173°; C12-O13-C14-N15 3°; C10-C11-S19-C20 -55°; C3 on C4 equatorial; C10 on C9 equatorial	0.00
2	C10-C11-C12-O13 -70°; C11-C12-O13-C14 -179°; C12-O13-C14-N15 179°; C10-C11-S19-C20 -63°; C3 on C4 equatorial; C10 on C9 equatorial	8.66
3	C10-C11-C12-O13 -66°; C11-C12-O13-C14 -104°; C12-O13-C14-N15 170°; C10-C11-S19-C20 57°; C3 on C4 equatorial; C10 on C9 equatorial	9.09
4	C10-C11-C12-O13 180°; C11-C12-O13-C14 -179°; C12-O13-C14-N15 -2°; C10-C11-S19-C20 49°; C3 on C4 equatorial; C10 on C9 equatorial	13.19
5	C10-C11-C12-O13 -178°; C11-C12-O13-C14 176°; C12-O13-C14-N15 179°; C10-C11-S19-C20 170°; C3 on C4 equatorial; C10 on C9 equatorial	15.53

C[C@H]1C[C@@H]2CCOC[C@H]2C[C@](COc2nn[nH]n2)(S(C)(=O)=O)C1

conformer	shape	ΔE (kJ/mol)
1	C10-C11-C12-O13 -51°; C11-C12-O13-C14 178°; C12-O13-C14-N15 178°; C10-C11-S19-C20 47°; C3 on C4 equatorial; C10 on C9 equatorial	0.00
2	C10-C11-C12-O13 68°; C11-C12-O13-C14 -171°; C12-O13-C14-N15 178°; C10-C11-S19-C20 51°; C3 on C4 equatorial; C10 on C9 equatorial	13.58
3	C10-C11-C12-O13 69°; C11-C12-O13-C14 -178°; C12-O13-C14-N15 -2°; C10-C11-S19-C20 -70°; C3 on C4 equatorial; C10 on C9 equatorial	18.22
4	C10-C11-C12-O13 -177°; C11-C12-O13-C14 177°; C12-O13-C14-N15 -177°; C10-C11-S19-C20 -165°	19.08
5	C10-C11-C12-O13 -179°; C11-C12-O13-C14 -176°; C12-O13-C14-N15 5°; C10-C11-S19-C20 -170°	19.46